Computed vibrations of C[C@@H](O)[C@H](O)CN(C)C, C6H15NO2 (isolated molecules, harmonic)

Vibrational wavenumbers, cm⁻¹: 61, 81, 114, 140, 241, 244, 261, 269, 285, 314, 383, 408, 426, 451, 500, 572, 618, 684, 832, 890, 910, 974, 1018, 1052, 1069, 1081, 1108, 1120, 1130, 1176, 1186, 1224, 1273, 1306, 1311, 1327, 1354, 1378, 1387, 1411, 1431, 1445, 1466, 1471, 1495, 1497, 1501, 1507, 1510, 1511, 1520, 2955, 2957, 2963, 2999, 3041, 3055, 3082, 3088, 3097, 3120, 3130, 3133, 3136, 3672, 3783
Zero-point energy: 569.0 kJ/mol
Entropy at 298.15 K (vibrations below 60 cm^-1 counted as 60): 422.3 J/(mol K)
Rotational constants (GHz): 3.233, 0.854, 0.785